**Calculated electron affinities of radicals (gas phase, 298.15 K, machine-learned potential, ±0.5 kcal/mol)**

radical: anion | electron affinity (kcal/mol)
- C=CN1CCN(C[NH])CC1: C=CN1CCN(C[NH-])CC1 | 28.5
- [CH2]C(=O)NN1CCN(C=C)CC1: C=CN1CCN(NC([CH2-])=O)CC1 | 41.7
- [CH2]C(=O)N1CCN(C=C)CC1: C=CN1CCN(C([CH2-])=O)CC1 | 42.0
- [CH2]C(=O)ON1CCN(C=C)CC1: C=CN1CCN(OC([CH2-])=O)CC1 | 45.1
- C=CN1CCN([N]C(C)=O)CC1: C=CN1CCN([N-]C(C)=O)CC1 | 47.9
- C=CN1CCN(C([NH])=O)CC1: C=CN1CCN(C([NH-])=O)CC1 | 65.2